Computed bond lengths and angles (isolated molecules, atoms numbered as in the SMILES, hydrogens last)

C=CCOC(=O)OCC(=O)O:

bond: length (Å)
- C1=C2: 1.331
- C2-C3: 1.491
- C3-O4: 1.445
- O4-C5: 1.324
- C5=O6: 1.203
- C5-O7: 1.341
- O7-C8: 1.412
- C8-C9: 1.512
- C9=O10: 1.197
- C9-O11: 1.345
- C1-H12: 1.082
- C1-H13: 1.080
- C2-H14: 1.083
- C3-H15: 1.088
- C3-H16: 1.086
- C8-H17: 1.087
- C8-H18: 1.088
- O11-H19: 0.965

angle: value (degrees)
- C1-C2-C3: 122.6
- C2-C3-O4: 111.2
- C3-O4-C5: 114.4
- O4-C5-O6: 126.9
- O4-C5-O7: 108.0
- O6-C5-O7: 125.1
- C5-O7-C8: 113.4
- O7-C8-C9: 111.1
- C8-C9-O10: 125.7
- C8-C9-O11: 109.9
- O10-C9-O11: 124.3

C=CCOC(=O)OCC(C)=O:

bond: length (Å)
- C1=C2: 1.329
- C2-C3: 1.495
- C3-O4: 1.432
- O4-C5: 1.327
- C5=O6: 1.202
- C5-O7: 1.340
- O7-C8: 1.413
- C8-C9: 1.521
- C9-C10: 1.503
- C9=O11: 1.206
- C1-H12: 1.080
- C1-H13: 1.081
- C2-H14: 1.084
- C3-H15: 1.088
- C3-H16: 1.090
- C8-H17: 1.089
- C8-H18: 1.090
- C10-H19: 1.085
- C10-H20: 1.091
- C10-H21: 1.090

angle: value (degrees)
- C1-C2-C3: 125.3
- C2-C3-O4: 112.5
- C3-O4-C5: 115.1
- O4-C5-O6: 127.1
- O4-C5-O7: 107.7
- O6-C5-O7: 125.3
- C5-O7-C8: 113.1
- O7-C8-C9: 111.8
- C8-C9-C10: 115.2
- C8-C9-O11: 121.3
- C10-C9-O11: 123.5

C=CCOC(=O)OCC(F)(F)F:

bond: length (Å)
- C1=C2: 1.331
- C2-C3: 1.492
- C3-O4: 1.447
- O4-C5: 1.326
- C5=O6: 1.201
- C5-O7: 1.341
- O7-C8: 1.417
- C8-C9: 1.508
- C9-F10: 1.331
- C9-F11: 1.337
- C9-F12: 1.331
- C1-H13: 1.080
- C1-H14: 1.081
- C2-H15: 1.083
- C3-H16: 1.087
- C3-H17: 1.086
- C8-H18: 1.087
- C8-H19: 1.088

angle: value (degrees)
- C1-C2-C3: 122.7
- C2-C3-O4: 110.6
- C3-O4-C5: 114.5
- O4-C5-O6: 127.4
- O4-C5-O7: 107.7
- O6-C5-O7: 124.9
- C5-O7-C8: 113.3
- O7-C8-C9: 106.7
- C8-C9-F10: 112.1
- C8-C9-F11: 108.9
- C8-C9-F12: 112.0
- F10-C9-F11: 107.9
- F10-C9-F12: 107.9
- F11-C9-F12: 107.9

C=CCOC(=O)OCCl:

bond: length (Å)
- C1=C2: 1.331
- C2-C3: 1.491
- C3-O4: 1.447
- O4-C5: 1.324
- C5=O6: 1.200
- C5-O7: 1.349
- O7-C8: 1.402
- C8-Cl9: 1.777
- C1-H10: 1.082
- C1-H11: 1.080
- C2-H12: 1.082
- C3-H13: 1.086
- C3-H14: 1.088
- C8-H15: 1.081
- C8-H16: 1.083

angle: value (degrees)
- C1-C2-C3: 122.6
- C2-C3-O4: 111.2
- C3-O4-C5: 114.4
- O4-C5-O6: 127.2
- O4-C5-O7: 107.4
- O6-C5-O7: 125.4
- C5-O7-C8: 114.5
- O7-C8-Cl9: 111.3

C=CCOC(=O)OCOC:

bond: length (Å)
- C1=C2: 1.330
- C2-C3: 1.488
- C3-O4: 1.442
- O4-C5: 1.331
- C5=O6: 1.200
- C5-O7: 1.341
- O7-C8: 1.433
- C8-O9: 1.377
- O9-C10: 1.419
- C1-H11: 1.082
- C1-H12: 1.080
- C2-H13: 1.083
- C3-H14: 1.089
- C3-H15: 1.090
- C8-H16: 1.084
- C8-H17: 1.091
- C10-H18: 1.093
- C10-H19: 1.090
- C10-H20: 1.085

angle: value (degrees)
- C1-C2-C3: 123.0
- C2-C3-O4: 107.3
- C3-O4-C5: 113.8
- O4-C5-O6: 126.0
- O4-C5-O7: 107.6
- O6-C5-O7: 126.4
- C5-O7-C8: 114.8
- O7-C8-O9: 111.7
- C8-O9-C10: 113.0

C=CCOC(=O)OCOC(C)=O:

bond: length (Å)
- C1=C2: 1.331
- C2-C3: 1.492
- C3-O4: 1.445
- O4-C5: 1.328
- C5=O6: 1.200
- C5-O7: 1.345
- O7-C8: 1.412
- C8-O9: 1.409
- O9-C10: 1.363
- C10-C11: 1.496
- C10=O12: 1.199
- C1-H13: 1.080
- C1-H14: 1.081
- C2-H15: 1.083
- C3-H16: 1.087
- C3-H17: 1.087
- C8-H18: 1.083
- C8-H19: 1.083
- C11-H20: 1.087
- C11-H21: 1.084
- C11-H22: 1.088

angle: value (degrees)
- C1-C2-C3: 122.7
- C2-C3-O4: 110.4
- C3-O4-C5: 114.5
- O4-C5-O6: 126.9
- O4-C5-O7: 107.3
- O6-C5-O7: 125.9
- C5-O7-C8: 114.7
- O7-C8-O9: 110.3
- C8-O9-C10: 115.6
- O9-C10-C11: 110.2
- O9-C10-O12: 123.5
- C11-C10-O12: 126.3